Conformers (computed, gas phase, atoms numbered as in the SMILES, hydrogens last, ±0.4 kJ/mol)

CC(=O)N[C@H]1CSCC[C@@H]1C(=O)OCN(CCO)[C@H]1CO[C@@H]1C=O

{"conformer": "1", "shape": "C1-C2-N4-C5 178°; C2-N4-C5-C6 161°; C9-C10-C11-O12 -114°; C10-C11-O13-C14 -178°; C11-O13-C14-N15 88°; N4 on C5 axial; C11 on C10 axial; hydrogen bond O18-H···N15 2.24 Å", "relative_energy_kj_per_mol": 0.0}
{"conformer": "2", "shape": "C1-C2-N4-C5 -176°; C2-N4-C5-C6 161°; C9-C10-C11-O12 -32°; C10-C11-O13-C14 164°; C11-O13-C14-N15 -70°; hydrogen bond O18-H···O12 1.97 Å", "relative_energy_kj_per_mol": 7.7}
{"conformer": "3", "shape": "C1-C2-N4-C5 -8°; C2-N4-C5-C6 149°; C9-C10-C11-O12 4°; C10-C11-O13-C14 -177°; C11-O13-C14-N15 -95°; N4 on C5 axial; C11 on C10 axial", "relative_energy_kj_per_mol": 18.5}
{"conformer": "4", "shape": "C1-C2-N4-C5 -8°; C2-N4-C5-C6 149°; C9-C10-C11-O12 -146°; C10-C11-O13-C14 173°; C11-O13-C14-N15 77°; N4 on C5 axial; C11 on C10 axial; hydrogen bond O18-H···N15 2.27 Å", "relative_energy_kj_per_mol": 19.4}
{"conformer": "5", "shape": "C1-C2-N4-C5 169°; C2-N4-C5-C6 72°; C9-C10-C11-O12 -147°; C10-C11-O13-C14 -179°; C11-O13-C14-N15 173°; hydrogen bond N4-H···O12 1.92 Å; hydrogen bond O18-H···N15 2.26 Å", "relative_energy_kj_per_mol": 32.9}

CC(=O)N[C@H]1CSCC[C@]2(N(N)C=O)COCS[C@H]12

{"conformer": "1", "shape": "C1-C2-N4-C5 173°; C2-N4-C5-C6 126°; C9-C10-N11-N12 77°; C10-N11-N12-H31 -144°; C10-N11-C13-O14 174°; C9 on C10 equatorial; N11 on C10 axial; C5 on C19 axial", "relative_energy_kj_per_mol": 0.0}
{"conformer": "2", "shape": "C1-C2-N4-C5 179°; C2-N4-C5-C6 126°; C9-C10-N11-N12 78°; C10-N11-N12-H31 -137°; C10-N11-C13-O14 176°; C9 on C10 equatorial; N11 on C10 axial; C5 on C19 axial", "relative_energy_kj_per_mol": 0.6}
{"conformer": "3", "shape": "C1-C2-N4-C5 172°; C2-N4-C5-C6 126°; C9-C10-N11-N12 -93°; C10-N11-N12-H31 62°; C10-N11-C13-O14 -4°; C9 on C10 equatorial; N11 on C10 axial; C5 on C19 axial; hydrogen bond N12-H···O16 2.15 Å", "relative_energy_kj_per_mol": 0.7}
{"conformer": "4", "shape": "C1-C2-N4-C5 -173°; C2-N4-C5-C6 138°; C9-C10-N11-N12 161°; C10-N11-N12-H31 -66°; C10-N11-C13-O14 10°; C9 on C10 axial; N11 on C10 equatorial; C5 on C19 equatorial", "relative_energy_kj_per_mol": 4.2}
{"conformer": "5", "shape": "C1-C2-N4-C5 173°; C2-N4-C5-C6 138°; C9-C10-N11-N12 111°; C10-N11-N12-H31 58°; C10-N11-C13-O14 3°; C9 on C10 equatorial; N11 on C10 axial; C5 on C19 axial", "relative_energy_kj_per_mol": 12.2}

CC(=O)N[C@H]1CSCC[C@]2(N(N)C=O)COCS[C@@H]12

{"conformer": "1", "shape": "C1-C2-N4-C5 -179°; C2-N4-C5-C6 80°; C9-C10-N11-N12 121°; C10-N11-N12-H31 -128°; C10-N11-C13-O14 3°; C9 on C10 equatorial; N11 on C10 axial; C5 on C19 equatorial", "relative_energy_kj_per_mol": 0.0}
{"conformer": "2", "shape": "C1-C2-N4-C5 -178°; C2-N4-C5-C6 78°; C9-C10-N11-N12 125°; C10-N11-N12-H31 -152°; C10-N11-C13-O14 176°; C9 on C10 equatorial; N11 on C10 axial; C5 on C19 equatorial", "relative_energy_kj_per_mol": 0.0}
{"conformer": "3", "shape": "C1-C2-N4-C5 180°; C2-N4-C5-C6 71°; C9-C10-N11-N12 73°; C10-N11-N12-H31 -140°; C10-N11-C13-O14 172°; C9 on C10 equatorial; N11 on C10 axial; C5 on C19 equatorial", "relative_energy_kj_per_mol": 6.1}
{"conformer": "4", "shape": "C1-C2-N4-C5 9°; C2-N4-C5-C6 112°; C9-C10-N11-N12 -48°; C10-N11-N12-H31 -120°; C10-N11-C13-O14 154°; C9 on C10 equatorial; N11 on C10 axial; C5 on C19 equatorial", "relative_energy_kj_per_mol": 23.1}
{"conformer": "5", "shape": "C1-C2-N4-C5 180°; C2-N4-C5-C6 85°; C9-C10-N11-N12 160°; C10-N11-N12-H31 92°; C10-N11-C13-O14 14°", "relative_energy_kj_per_mol": 24.0}